**Reaction enthalpies from bond strengths (calculated, isolated molecules, 298.15 K, bond dissociation enthalpies in kJ/mol, ±1.9 kJ/mol)**

NCn1cnnn1 + N -> NCN + c1nnn[nH]1; broken C-N in NCn1cnnn1 397.5, N-H in N 448.6; formed C-N in NCN 342.5, N-H in c1nnn[nH]1 466.9; ΔH 846.1 - 809.4 = 36.7 kJ/mol

CCC(N)C(=O)O + Cl -> CCC(NCl)C(=O)O + [H][H]; broken N-H in CCC(N)C(=O)O 422.9, Cl-H in Cl 431.1; formed N-Cl in CCC(NCl)C(=O)O 249.4, H-H in [H][H] 435.4; ΔH 854.0 - 684.8 = 169.2 kJ/mol